## Electron affinities of radicals (computed, gas phase, 298.15 K, ±2 kJ/mol)

radical,anion,electron affinity (kJ/mol)
[CH2]S(=O)c1ccc(SC)[nH]1,[CH2-]S(=O)c1ccc(SC)[nH]1,220
CSC1=CC=C(S(C)=O)[N]1,CSc1ccc(S(C)=O)[n-]1,264